Conformers, computed (isolated molecules, atoms numbered as in the SMILES, hydrogens last, from a machine-learned potential, ±0.1 kcal/mol)

**O=C(Cc1ccccc1)O/N=C/CCO**

conformer: shape | ΔE (kcal/mol)
1: O1-C2-C3-C4 -91°; C2-C3-C4-C5 -110°; O1-C2-O10-N11 -3°; C2-O10-N11-C12 159°; N11-C12-C13-C14 -3°; hydrogen bond O15-H···N11 2.19 Å | 0.00
2: O1-C2-C3-C4 97°; C2-C3-C4-C5 -78°; O1-C2-O10-N11 -8°; C2-O10-N11-C12 165°; N11-C12-C13-C14 -3°; hydrogen bond O15-H···N11 2.20 Å | 0.03
3: O1-C2-C3-C4 -97°; C2-C3-C4-C5 -105°; O1-C2-O10-N11 6°; C2-O10-N11-C12 -173°; N11-C12-C13-C14 4°; hydrogen bond O15-H···N11 2.20 Å | 0.04
4: O1-C2-C3-C4 -102°; C2-C3-C4-C5 44°; O1-C2-O10-N11 179°; C2-O10-N11-C12 179°; N11-C12-C13-C14 -4° | 0.07
5: O1-C2-C3-C4 -102°; C2-C3-C4-C5 -120°; O1-C2-O10-N11 -175°; C2-O10-N11-C12 -171°; N11-C12-C13-C14 -101° | 0.86

**O=C(Cc1ccco1)O/N=C\Br**

1: O1-C2-C3-C4 -145°; C2-C3-C4-C5 -115°; O1-C2-O9-N10 -1°; C2-O9-N10-C11 175° | 0.00
2: O1-C2-C3-C4 8°; C2-C3-C4-C5 -105°; O1-C2-O9-N10 1°; C2-O9-N10-C11 -179° | 0.22
3: O1-C2-C3-C4 123°; C2-C3-C4-C5 -88°; O1-C2-O9-N10 -2°; C2-O9-N10-C11 -180° | 0.41
4: O1-C2-C3-C4 108°; C2-C3-C4-C5 -90°; O1-C2-O9-N10 -3°; C2-O9-N10-C11 -179° | 0.44
5: O1-C2-C3-C4 -104°; C2-C3-C4-C5 96°; O1-C2-O9-N10 3°; C2-O9-N10-C11 180° | 0.47

**O=C(Cc1ccco1)O/N=C/C(F)(F)F**

1: O1-C2-C3-C4 -109°; C2-C3-C4-C5 -116°; O1-C2-O9-N10 -172°; C2-O9-N10-C11 -174°; N10-C11-C12-F13 -2° | 0.00
2: O1-C2-C3-C4 -152°; C2-C3-C4-C5 -114°; O1-C2-O9-N10 -2°; C2-O9-N10-C11 175°; N10-C11-C12-F13 -1° | 0.22
3: O1-C2-C3-C4 -110°; C2-C3-C4-C5 89°; O1-C2-O9-N10 4°; C2-O9-N10-C11 -179°; N10-C11-C12-F13 -120° | 0.38
4: O1-C2-C3-C4 -52°; C2-C3-C4-C5 16°; O1-C2-O9-N10 -1°; C2-O9-N10-C11 178°; N10-C11-C12-F13 120° | 0.72

**O=C(Cc1ccco1)O/N=C\C(F)(F)F**

1: O1-C2-C3-C4 142°; C2-C3-C4-C5 117°; O1-C2-O9-N10 0°; C2-O9-N10-C11 -177°; N10-C11-C12-F13 179° | 0.00
2: O1-C2-C3-C4 137°; C2-C3-C4-C5 116°; O1-C2-O9-N10 0°; C2-O9-N10-C11 -178°; N10-C11-C12-F13 -180° | 0.04
3: O1-C2-C3-C4 -115°; C2-C3-C4-C5 -110°; O1-C2-O9-N10 5°; C2-O9-N10-C11 -176°; N10-C11-C12-F13 -61° | 0.31
4: O1-C2-C3-C4 -124°; C2-C3-C4-C5 86°; O1-C2-O9-N10 2°; C2-O9-N10-C11 177°; N10-C11-C12-F13 180° | 0.37

**O=C(Cc1ccco1)O/N=C/[N+](=O)[O-]**

1: O1-C2-C3-C4 -111°; C2-C3-C4-C5 -110°; O1-C2-O9-N10 -173°; C2-O9-N10-C11 -173°; N10-C11-N12-O13 -2° | 0.00
2: O1-C2-C3-C4 108°; C2-C3-C4-C5 106°; O1-C2-O9-N10 174°; C2-O9-N10-C11 176°; N10-C11-N12-O13 8° | 0.01
3: O1-C2-C3-C4 -3°; C2-C3-C4-C5 105°; O1-C2-O9-N10 -178°; C2-O9-N10-C11 -179°; N10-C11-N12-O13 -1° | 0.70
4: O1-C2-C3-C4 141°; C2-C3-C4-C5 119°; O1-C2-O9-N10 2°; C2-O9-N10-C11 -175°; N10-C11-N12-O13 7° | 0.91
5: O1-C2-C3-C4 120°; C2-C3-C4-C5 -86°; O1-C2-O9-N10 -2°; C2-O9-N10-C11 -178°; N10-C11-N12-O13 3° | 1.08

**O=C(Cc1ccco1)O/N=C\c1ccccc1**

1: O1-C2-C3-C4 -153°; C2-C3-C4-C5 -116°; O1-C2-O9-N10 -4°; C2-O9-N10-C11 172°; N10-C11-C12-C13 -6° | 0.00
2: O1-C2-C3-C4 154°; C2-C3-C4-C5 118°; O1-C2-O9-N10 3°; C2-O9-N10-C11 -169°; N10-C11-C12-C13 175° | 0.01
3: O1-C2-C3-C4 129°; C2-C3-C4-C5 -85°; O1-C2-O9-N10 0°; C2-O9-N10-C11 -178°; N10-C11-C12-C13 178° | 1.02